## Bond strengths, computed (gas phase, 298.15 K, some bonds left out, from a machine-learned potential, ±2 kJ/mol)

### C#Cc1cc2cccc(C)c2[nH]1

bond: radicals formed | bond dissociation enthalpy (kJ/mol)
C-H: C#Cc1cc2cccc([CH2])c2[nH]1 + hydrogen atom, [H] | 372
N-H: C#CC1=Cc2cccc(C)c2[N]1 + hydrogen atom, [H] | 387
C-C: C#Cc1cc2ccc[c]c2[nH]1 + methyl radical, [CH3] | 439
C-H: C#Cc1[c]c2cccc(C)c2[nH]1 + hydrogen atom, [H] | 504
C-C: [C]#C + Cc1cccc2c[c][nH]c12 | 615

### C#Cc1cc2cccc(C=C)c2[nH]1

N-H: C#CC1=Cc2cccc(C=C)c2[N]1 + hydrogen atom, [H] | 386
C-H: C#Cc1cc2cccc([C]=C)c2[nH]1 + hydrogen atom, [H] | 424
C-H: [CH]=Cc1cccc2cc(C#C)[nH]c12 + hydrogen atom, [H] | 454
C-H: C#Cc1cc2c[c]cc(C=C)c2[nH]1 + hydrogen atom, [H] | 474
C-H: C#Cc1cc2cc[c]c(C=C)c2[nH]1 + hydrogen atom, [H] | 474
C-H: C#Cc1cc2[c]ccc(C=C)c2[nH]1 + hydrogen atom, [H] | 475
C-C: C#Cc1cc2ccc[c]c2[nH]1 + vinyl radical, [CH]=C | 490
C-H: C#Cc1[c]c2cccc(C=C)c2[nH]1 + hydrogen atom, [H] | 504
C-H: [C]#Cc1cc2cccc(C=C)c2[nH]1 + hydrogen atom, [H] | 516
C-C: [C]#C + C=Cc1cccc2c[c][nH]c12 | 614

### C#Cc1cc2cccc(C=O)c2[nH]1

C-H: C#Cc1cc2cccc([C]=O)c2[nH]1 + hydrogen atom, [H] | 386
N-H: C#CC1=Cc2cccc(C=O)c2[N]1 + hydrogen atom, [H] | 414
C-C: C#Cc1cc2ccc[c]c2[nH]1 + formyl radical, [CH]=O | 439
C-H: C#Cc1cc2[c]ccc(C=O)c2[nH]1 + hydrogen atom, [H] | 473
C-H: C#Cc1cc2c[c]cc(C=O)c2[nH]1 + hydrogen atom, [H] | 475
C-H: C#Cc1cc2cc[c]c(C=O)c2[nH]1 + hydrogen atom, [H] | 476
C-H: C#Cc1[c]c2cccc(C=O)c2[nH]1 + hydrogen atom, [H] | 505
C-H: [C]#Cc1cc2cccc(C=O)c2[nH]1 + hydrogen atom, [H] | 525
C-C: [C]#C + O=Cc1cccc2c[c][nH]c12 | 614

### C#Cc1cc2cccc(Cl)c2[nH]1

N-H: C#CC1=Cc2cccc(Cl)c2[N]1 + hydrogen atom, [H] | 400
C-Cl: C#Cc1cc2ccc[c]c2[nH]1 + chlorine atom, [Cl] | 413
C-H: C#Cc1cc2c[c]cc(Cl)c2[nH]1 + hydrogen atom, [H] | 474
C-H: C#Cc1cc2[c]ccc(Cl)c2[nH]1 + hydrogen atom, [H] | 477
C-H: C#Cc1cc2cc[c]c(Cl)c2[nH]1 + hydrogen atom, [H] | 480
C-H: C#Cc1[c]c2cccc(Cl)c2[nH]1 + hydrogen atom, [H] | 505
C-H: [C]#Cc1cc2cccc(Cl)c2[nH]1 + hydrogen atom, [H] | 521
C-C: [C]#C + Clc1cccc2c[c][nH]c12 | 615

### C#Cc1cc2cccc(F)c2[nH]1

N-H: C#CC1=Cc2cccc(F)c2[N]1 + hydrogen atom, [H] | 395
C-H: C#Cc1cc2c[c]cc(F)c2[nH]1 + hydrogen atom, [H] | 474
C-H: C#Cc1cc2[c]ccc(F)c2[nH]1 + hydrogen atom, [H] | 478
C-H: C#Cc1cc2cc[c]c(F)c2[nH]1 + hydrogen atom, [H] | 483
C-H: C#Cc1[c]c2cccc(F)c2[nH]1 + hydrogen atom, [H] | 505
C-H: [C]#Cc1cc2cccc(F)c2[nH]1 + hydrogen atom, [H] | 521
C-F: C#Cc1cc2ccc[c]c2[nH]1 + fluorine atom, [F] | 527
C-C: [C]#C + Fc1cccc2c[c][nH]c12 | 615

### C#Cc1cc2cccc(NC(C)=O)c2[nH]1

C-N: C#Cc1cc2cccc([NH])c2[nH]1 + acetyl radical, C[C]=O | 335
C-C: C#Cc1cc2cccc(N[C]=O)c2[nH]1 + methyl radical, [CH3] | 375
N-H: C#CC1=Cc2cccc(NC(C)=O)c2[N]1 + hydrogen atom, [H] | 379
N-H: C#Cc1cc2cccc([N]C(C)=O)c2[nH]1 + hydrogen atom, [H] | 385
C-H: C#Cc1cc2cccc(NC([CH2])=O)c2[nH]1 + hydrogen atom, [H] | 410
C-N: C#Cc1cc2ccc[c]c2[nH]1 + CC([NH])=O | 473
C-H: C#Cc1cc2cc[c]c(NC(C)=O)c2[nH]1 + hydrogen atom, [H] | 474
C-H: C#Cc1cc2c[c]cc(NC(C)=O)c2[nH]1 + hydrogen atom, [H] | 475
C-H: C#Cc1cc2[c]ccc(NC(C)=O)c2[nH]1 + hydrogen atom, [H] | 477
C-H: C#Cc1[c]c2cccc(NC(C)=O)c2[nH]1 + hydrogen atom, [H] | 505
C-H: [C]#Cc1cc2cccc(NC(C)=O)c2[nH]1 + hydrogen atom, [H] | 519
C-C: [C]#C + CC(=O)Nc1cccc2c[c][nH]c12 | 612

### C#Cc1cc2cccc(O)c2[nH]1

O-H: C#Cc1cc2cccc([O])c2[nH]1 + hydrogen atom, [H] | 336
N-H: C#CC1=Cc2cccc(O)c2[N]1 + hydrogen atom, [H] | 371
C-O: C#Cc1cc2ccc[c]c2[nH]1 + hydroxyl radical, [OH] | 469
C-H: C#Cc1cc2c[c]cc(O)c2[nH]1 + hydrogen atom, [H] | 473
C-H: C#Cc1cc2cc[c]c(O)c2[nH]1 + hydrogen atom, [H] | 476
C-H: C#Cc1cc2[c]ccc(O)c2[nH]1 + hydrogen atom, [H] | 478
C-H: C#Cc1[c]c2cccc(O)c2[nH]1 + hydrogen atom, [H] | 505
C-H: [C]#Cc1cc2cccc(O)c2[nH]1 + hydrogen atom, [H] | 517
C-C: [C]#C + Oc1cccc2c[c][nH]c12 | 615

### C#Cc1cc2cccc(OC(C)=O)c2[nH]1

C-O: C#Cc1cc2cccc([O])c2[nH]1 + acetyl radical, C[C]=O | 285
C-C: C#Cc1cc2cccc(O[C]=O)c2[nH]1 + methyl radical, [CH3] | 388
N-H: C#CC1=Cc2cccc(OC(C)=O)c2[N]1 + hydrogen atom, [H] | 391
C-H: C#Cc1cc2cccc(OC([CH2])=O)c2[nH]1 + hydrogen atom, [H] | 406
C-O: C#Cc1cc2ccc[c]c2[nH]1 + CC([O])=O | 418
C-H: C#Cc1cc2c[c]cc(OC(C)=O)c2[nH]1 + hydrogen atom, [H] | 474
C-H: C#Cc1cc2cc[c]c(OC(C)=O)c2[nH]1 + hydrogen atom, [H] | 476
C-H: C#Cc1cc2[c]ccc(OC(C)=O)c2[nH]1 + hydrogen atom, [H] | 477
C-H: C#Cc1[c]c2cccc(OC(C)=O)c2[nH]1 + hydrogen atom, [H] | 499
C-H: [C]#Cc1cc2cccc(OC(C)=O)c2[nH]1 + hydrogen atom, [H] | 516
C-C: [C]#C + CC(=O)Oc1cccc2c[c][nH]c12 | 607